Conformers (computed, gas phase, atoms numbered as in the SMILES, hydrogens last, ±0.1 kcal/mol)

CO[C@@H](C[S@@](C)=O)OC(C)=O

| conformer | shape | energy above the lowest (kcal/mol) |
| --- | --- | --- |
| 1 | C1-O2-C3-C4 165°; O2-C3-C4-S5 -65°; C3-C4-S5-C6 -171°; O2-C3-O8-C9 100°; C3-O8-C9-C10 178° | 0.00 |
| 2 | C1-O2-C3-C4 173°; O2-C3-C4-S5 -175°; C3-C4-S5-C6 179°; O2-C3-O8-C9 137°; C3-O8-C9-C10 170° | 0.24 |
| 3 | C1-O2-C3-C4 166°; O2-C3-C4-S5 -60°; C3-C4-S5-C6 -166°; O2-C3-O8-C9 158°; C3-O8-C9-C10 -177° | 0.38 |
| 4 | C1-O2-C3-C4 170°; O2-C3-C4-S5 83°; C3-C4-S5-C6 -47°; O2-C3-O8-C9 168°; C3-O8-C9-C10 171° | 0.42 |
| 5 | C1-O2-C3-C4 168°; O2-C3-C4-S5 179°; C3-C4-S5-C6 -93°; O2-C3-O8-C9 106°; C3-O8-C9-C10 164° | 1.01 |

CO[C@@H](C[S@](C)=O)OC(C)=O

| conformer | shape | energy above the lowest (kcal/mol) |
| --- | --- | --- |
| 1 | C1-O2-C3-C4 173°; O2-C3-C4-S5 -179°; C3-C4-S5-C6 58°; O2-C3-O8-C9 134°; C3-O8-C9-C10 169° | 0.00 |
| 2 | C1-O2-C3-C4 173°; O2-C3-C4-S5 76°; C3-C4-S5-C6 -168°; O2-C3-O8-C9 170°; C3-O8-C9-C10 171° | 0.06 |
| 3 | C1-O2-C3-C4 168°; O2-C3-C4-S5 -180°; C3-C4-S5-C6 172°; O2-C3-O8-C9 101°; C3-O8-C9-C10 174° | 0.30 |
| 4 | C1-O2-C3-C4 166°; O2-C3-C4-S5 -78°; C3-C4-S5-C6 78°; O2-C3-O8-C9 101°; C3-O8-C9-C10 177° | 0.66 |
| 5 | C1-O2-C3-C4 171°; O2-C3-C4-S5 63°; C3-C4-S5-C6 -86°; O2-C3-O8-C9 156°; C3-O8-C9-C10 -179° | 1.42 |

CO[C@@H](CSC)OC(C)=O

| conformer | shape | energy above the lowest (kcal/mol) |
| --- | --- | --- |
| 1 | C1-O2-C3-C4 171°; O2-C3-C4-S5 175°; C3-C4-S5-C6 69°; O2-C3-O7-C8 136°; C3-O7-C8-C9 174° | 0.00 |
| 2 | C1-O2-C3-C4 169°; O2-C3-C4-S5 -68°; C3-C4-S5-C6 83°; O2-C3-O7-C8 157°; C3-O7-C8-C9 -179° | 0.82 |
| 3 | C1-O2-C3-C4 167°; O2-C3-C4-S5 -78°; C3-C4-S5-C6 -83°; O2-C3-O7-C8 159°; C3-O7-C8-C9 -179° | 1.16 |
| 4 | C1-O2-C3-C4 170°; O2-C3-C4-S5 76°; C3-C4-S5-C6 -69°; O2-C3-O7-C8 168°; C3-O7-C8-C9 177° | 1.89 |
| 5 | C1-O2-C3-C4 171°; O2-C3-C4-S5 -179°; C3-C4-S5-C6 168°; O2-C3-O7-C8 105°; C3-O7-C8-C9 175° | 2.13 |

CO[C@@H](Cc1ccc(C#N)cc1)OC(C)=O

| conformer | shape | energy above the lowest (kcal/mol) |
| --- | --- | --- |
| 1 | C1-O2-C3-C4 168°; O2-C3-C4-C5 -72°; C3-C4-C5-C6 89°; O2-C3-O13-C14 159°; C3-O13-C14-C15 -178° | 0.00 |
| 2 | C1-O2-C3-C4 172°; O2-C3-C4-C5 -179°; C3-C4-C5-C6 84°; O2-C3-O13-C14 109°; C3-O13-C14-C15 176° | 0.10 |
| 3 | C1-O2-C3-C4 168°; O2-C3-C4-C5 -67°; C3-C4-C5-C6 84°; O2-C3-O13-C14 103°; C3-O13-C14-C15 -180° | 0.48 |
| 4 | C1-O2-C3-C4 172°; O2-C3-C4-C5 70°; C3-C4-C5-C6 103°; O2-C3-O13-C14 164°; C3-O13-C14-C15 180° | 0.50 |

CO[C@@H](Cc1ccc(C)cc1)OC(C)=O

| conformer | shape | energy above the lowest (kcal/mol) |
| --- | --- | --- |
| 1 | C1-O2-C3-C4 173°; O2-C3-C4-C5 -180°; C3-C4-C5-C6 81°; O2-C3-O12-C13 110°; C3-O12-C13-C14 175° | 0.00 |
| 2 | C1-O2-C3-C4 167°; O2-C3-C4-C5 -72°; C3-C4-C5-C6 -89°; O2-C3-O12-C13 157°; C3-O12-C13-C14 -178° | 0.38 |
| 3 | C1-O2-C3-C4 168°; O2-C3-C4-C5 -68°; C3-C4-C5-C6 83°; O2-C3-O12-C13 103°; C3-O12-C13-C14 179° | 0.66 |
| 4 | C1-O2-C3-C4 168°; O2-C3-C4-C5 -67°; C3-C4-C5-C6 -93°; O2-C3-O12-C13 103°; C3-O12-C13-C14 -180° | 0.68 |
| 5 | C1-O2-C3-C4 173°; O2-C3-C4-C5 73°; C3-C4-C5-C6 102°; O2-C3-O12-C13 167°; C3-O12-C13-C14 178° | 1.00 |

CO[C@@H](Cc1ccc([N+](=O)[O-])cc1)OC(C)=O

| conformer | shape | energy above the lowest (kcal/mol) |
| --- | --- | --- |
| 1 | C1-O2-C3-C4 168°; O2-C3-C4-C5 -72°; C3-C4-C5-C6 89°; C7-C8-N9-O10 -1°; O2-C3-O14-C15 158° | 0.00 |
| 2 | C1-O2-C3-C4 171°; O2-C3-C4-C5 180°; C3-C4-C5-C6 82°; C7-C8-N9-O10 0°; O2-C3-O14-C15 108° | 0.12 |
| 3 | C1-O2-C3-C4 172°; O2-C3-C4-C5 70°; C3-C4-C5-C6 103°; C7-C8-N9-O10 -180°; O2-C3-O14-C15 165° | 0.46 |
| 4 | C1-O2-C3-C4 125°; O2-C3-C4-C5 -65°; C3-C4-C5-C6 -94°; C7-C8-N9-O10 -2°; O2-C3-O14-C15 78° | 1.05 |